Reaction enthalpies from bond strengths, computed (gas phase, 298.15 K, bond dissociation enthalpies in kcal/mol, ±0.6 kcal/mol)

COc1ncc(Cc2ccccc2)cn1 + chlorine (ClCl) -> hydrogen chloride (Cl) + COc1ncc(C(Cl)c2ccccc2)cn1; broken H-C in COc1ncc(Cc2ccccc2)cn1 83.2, Cl-Cl in chlorine (ClCl) 57.8; formed H-Cl in hydrogen chloride (Cl) 103.0, C-Cl in COc1ncc(C(Cl)c2ccccc2)cn1 65.4; ΔH 141.0 - 168.4 = -27.4 kcal/mol

CON1CCC(N(C)C)CC1=O + water (O) -> methanol (CO) + CN(C)C1CCN(O)C(=O)C1; broken C-O in CON1CCC(N(C)C)CC1=O 58.2, O-H in water (O) 118.6; formed C-O in methanol (CO) 91.8, O-H in CN(C)C1CCN(O)C(=O)C1 83.3; ΔH 176.8 - 175.1 = 1.7 kcal/mol

CCC(N)C(=O)NCCc1ccccc1 + hydrogen ([H][H]) -> NCC(=O)NCCc1ccccc1 + ethane (CC); broken C-C in CCC(N)C(=O)NCCc1ccccc1 73.1, H-H in hydrogen ([H][H]) 104.1; formed C-H in NCC(=O)NCCc1ccccc1 83.1, C-H in ethane (CC) 101.0; ΔH 177.2 - 184.1 = -6.9 kcal/mol

N#Cc1ccnc(C=O)n1 + bromine (BrBr) -> O=CBr + N#Cc1ccnc(Br)n1; broken C-C in N#Cc1ccnc(C=O)n1 91.2, Br-Br in bromine (BrBr) 46.0; formed C-Br in O=CBr 67.7, C-Br in N#Cc1ccnc(Br)n1 77.5; ΔH 137.2 - 145.2 = -8.0 kcal/mol